Computed reaction energies (isolated molecules, 298.15 K, ±2 to 5 kJ/mol)

| reaction | type | reaction enthalpy (kJ/mol) | ΔG (kJ/mol) |
| --- | --- | --- | --- |
| CCC1(CC)SC1Cl + OO → CCC1(CC)C(Cl)S1=O + O | oxidation of the sulfur atom with hydrogen peroxide | -203.4 | -199.1 |
| CCC1(CC)SC1Cl + ClCl → CCC1(CCCl)SC1Cl + Cl | chlorination of a saturated carbon | -114.8 | -114.0 |
| CCC1(CC)SC1Cl + ClCl → CCC1(C(C)Cl)SC1Cl + Cl | chlorination of a saturated carbon | -121.2 | -118.2 |
| CCC1(CC)SC1Cl + C → CC + CCC1(C)SC1Cl | exchange of groups with methane | 11.7 | 6.9 |
| CCC1(CC)SC1Cl + O → CCC1(CC)SC1O + Cl | exchange of chlorine for hydroxyl | 7.7 | 8.6 |
| CCC1(CCO)CCSCO1 → C=CC1(CC)CCSCO1 + O | loss of water | 29.0 | -17.6 |
| CCC1(CCO)CCSCO1 + OO → CCC1(CCO)CCS(=O)CO1 + O | oxidation of the sulfur atom with hydrogen peroxide | -212.7 | -207.2 |
| CCC1(CCO)CCSCO1 → CCC1(CC=O)CCSCO1 + [H][H] | loss of hydrogen from the alcohol | 67.0 | 28.3 |
| CCC1(CCO)CCSCO1 + C → CC + CC1(CCO)CCSCO1 | exchange of groups with methane | -1.0 | -3.8 |
| CCC1(CCO)CCSCO1 + C → CCC1(C)CCSCO1 + CCO | exchange of groups with methane | 6.3 | -4.5 |
| CCC1(CCO)CCSCO1 + ClCl → CCC1(CCO)OCSCC1Cl + Cl | chlorination of a saturated carbon | -127.3 | -121.9 |
| CCC1(CF)OCC(NC(=O)c2cnsn2)CC(Br)S1 + O → CCC1(CF)OCC(N)CC(Br)S1 + O=C(O)c1cnsn1 | hydrolysis of the C(=O)-N bond | 49.8 | 39.4 |
| CCC1(CF)OCC(NC(=O)c2cnsn2)CC(Br)S1 + OO → CCC1(CF)OCC(NC(=O)c2cnsn2)CC(Br)S1=O + O | oxidation of the sulfur atom with hydrogen peroxide | -193.0 | -187.5 |
| CCC1(CF)OCC(NC(=O)c2cnsn2)CC(Br)S1 + C → CCC1(C)OCC(NC(=O)c2cnsn2)CC(Br)S1 + CF | exchange of groups with methane | 22.5 | 14.8 |
| CCC1(CF)OCC(NC(=O)c2cnsn2)CC(Br)S1 + ClCl → CCC1(C(F)Cl)OCC(NC(=O)c2cnsn2)CC(Br)S1 + Cl | chlorination of a saturated carbon | -124.3 | -119.2 |
| CCC1(CF)OCC(NC(=O)c2cnsn2)CC(Br)S1 + O[N+](=O)[O-] → CCC1(CF)OCC(NC(=O)c2nsnc2[N+](=O)[O-])CC(Br)S1 + O | nitration of the aromatic ring with nitric acid | -71.6 | -63.1 |
| CCC1(CF)OCC(NC(=O)c2cnsn2)CC(Br)S1 + Cl → CCC1(CF)OCC(NC(=O)c2cnsn2)CC(Cl)S1 + Br | exchange of bromine for chlorine | 16.8 | 15.5 |
| CCC1(CF)OCC(NC(=O)c2cnsn2)CC(Br)S1 → CCC1(CF)OCC(NC(=O)c2cnsn2)C=CS1 + Br | loss of hydrogen bromide | 69.7 | 22.1 |
| CCC1(CF)OCC(NC(=O)c2cnsn2)CC(Br)S1 + ClCl → CCC1(CF)OCC(NC(=O)c2nsnc2Cl)CC(Br)S1 + Cl | chlorination of the aromatic ring | -82.6 | -79.0 |
| CCC1(COC)CNC1 + C → CC + COCC1(C)CNC1 | exchange of groups with methane | 10.3 | 6.6 |
| CCC1(COC)CNC1 + ClCl → CCC1(COC)CNC1Cl + Cl | chlorination of a saturated carbon | -143.9 | -141.6 |
| CCC1(COC)CNC1 + ClCl → CCC1(C(Cl)OC)CNC1 + Cl | chlorination of a saturated carbon | -143.5 | -139.3 |
| CCC1(COC)CNC1 + C → CCC1(C)CNC1 + COC | exchange of groups with methane | 25.5 | 19.4 |
| CCC1(CSC2CSCCC(CN)C2)CN1 + C → CCC1(C)CN1 + CSC1CSCCC(CN)C1 | exchange of groups with methane | 20.4 | 7.4 |
| CCC1(CSC2CSCCC(CN)C2)CN1 + ClCl → NCC1CCSCC(SCC2(CCCl)CN2)C1 + Cl | chlorination of a saturated carbon | -104.3 | -100.8 |
| CCC1(CSC2CSCCC(CN)C2)CN1 + C → CCC1(CSC2CSCCC(C)C2)CN1 + CN | exchange of groups with methane | 24.5 | 14.8 |
| CCC1(CSC2CSCCC(CN)C2)CN1 + ClCl → CCC1(CSC2CSCC(Cl)C(CN)C2)CN1 + Cl | chlorination of a saturated carbon | -120.1 | -117.0 |
| CCC1(CSC2CSCCC(CN)C2)CN1 + OO → CCC1(CS(=O)C2CSCCC(CN)C2)CN1 + O | oxidation of the sulfur atom with hydrogen peroxide | -208.1 | -204.2 |
| CCC1(CSC2CSCCC(CN)C2)CN1 + OO → CCC1(CSC2CC(CN)CCS(=O)C2)CN1 + O | oxidation of the sulfur atom with hydrogen peroxide | -206.3 | -200.7 |
| CCC1(Cl)CCC1 → CCC1=CCC1 + Cl | loss of hydrogen chloride | 84.7 | 36.2 |
| CCC1(Cl)CCC1 + [H][H] → CCCC(Cl)CC | opening of the four-membered ring with hydrogen | -134.2 | -106.1 |
| CCC1(Cl)CCC1 + O → CCC1(O)CCC1 + Cl | exchange of chlorine for hydroxyl | 18.3 | 20.4 |
| CCC1(Cl)CCC1 + ClCl → CCC1(Cl)CCC1Cl + Cl | chlorination of a saturated carbon | -129.9 | -127.4 |
| CCC1(Cl)CCC1 + ClCl → CCC1(Cl)CC(Cl)C1 + Cl | chlorination of a saturated carbon | -129.0 | -127.5 |
| CCC1(Cl)CCC1 → CC=C1CCC1 + Cl | loss of hydrogen chloride | 77.1 | 28.8 |
| CCC1(Cl)CCC1 + [H][H] → CCC(C)(Cl)CC | opening of the four-membered ring with hydrogen | -143.8 | -111.9 |
| CCC1(Cl)CCC1 + C → CC + CC1(Cl)CCC1 | exchange of groups with methane | 11.6 | 7.9 |